## Enthalpies of isomers of C9H18, computed (isolated molecules, 298.15 K, ±0.19 kcal/mol)

{"isomer": "CC[C@H]1CCC[C@@H](C)C1", "relative_enthalpy_kcal_per_mol": 0.0}
{"isomer": "CC[C@H]1CCC[C@H](C)C1", "relative_enthalpy_kcal_per_mol": 1.8}